## Calculated conformers (isolated molecules, atoms numbered as in the SMILES, hydrogens last, from a machine-learned potential, ±0.1 kcal/mol)

### CCc1cc(OC(C)=O)nc(N)n1

{"conformer": "1", "shape": "C1-C2-C3-C4 -106°; C4-C5-O6-C7 -106°; C5-O6-C7-C8 -172°; N10-C11-N12-H23 -18°", "relative_energy_kcal_per_mol": 0.00}
{"conformer": "2", "shape": "C1-C2-C3-C4 102°; C4-C5-O6-C7 -50°; C5-O6-C7-C8 178°; N10-C11-N12-H23 -18°", "relative_energy_kcal_per_mol": 0.03}
{"conformer": "3", "shape": "C1-C2-C3-C4 -107°; C4-C5-O6-C7 49°; C5-O6-C7-C8 -177°; N10-C11-N12-H23 -17°", "relative_energy_kcal_per_mol": 0.05}
{"conformer": "4", "shape": "C1-C2-C3-C4 107°; C4-C5-O6-C7 45°; C5-O6-C7-C8 -177°; N10-C11-N12-H23 -17°", "relative_energy_kcal_per_mol": 0.14}

### Nc1cc(C#CBr)cc(C(=O)O)c1

{"conformer": "1", "shape": "H14-N1-C2-C3 -158°; C8-C9-C10-O11 179°; C9-C10-O12-H18 -180°", "relative_energy_kcal_per_mol": 0.00}
{"conformer": "2", "shape": "H14-N1-C2-C3 157°; C8-C9-C10-O11 1°; C9-C10-O12-H18 -180°", "relative_energy_kcal_per_mol": 0.31}
{"conformer": "3", "shape": "H14-N1-C2-C3 -160°; C8-C9-C10-O11 -160°; C9-C10-O12-H18 7°", "relative_energy_kcal_per_mol": 5.60}
{"conformer": "4", "shape": "H14-N1-C2-C3 -157°; C8-C9-C10-O11 26°; C9-C10-O12-H18 9°", "relative_energy_kcal_per_mol": 6.48}

### C[S@](=O)CC(=O)C[C@H](O)CC#N

{"conformer": "1", "shape": "C1-S2-C4-C5 68°; S2-C4-C5-O6 -66°; C4-C5-C7-C8 -81°; C5-C7-C8-O9 64°; C7-C8-O9-H21 -82°; hydrogen bond O9-H···O3 1.79 Å", "relative_energy_kcal_per_mol": 0.00}
{"conformer": "2", "shape": "C1-S2-C4-C5 51°; S2-C4-C5-O6 -112°; C4-C5-C7-C8 52°; C5-C7-C8-O9 -66°; C7-C8-O9-H21 -33°; hydrogen bond O9-H···O3 1.87 Å", "relative_energy_kcal_per_mol": 0.87}
{"conformer": "3", "shape": "C1-S2-C4-C5 44°; S2-C4-C5-O6 -79°; C4-C5-C7-C8 -57°; C5-C7-C8-O9 -54°; C7-C8-O9-H21 106°; hydrogen bond O9-H···O3 1.79 Å", "relative_energy_kcal_per_mol": 1.10}
{"conformer": "4", "shape": "C1-S2-C4-C5 68°; S2-C4-C5-O6 -67°; C4-C5-C7-C8 -80°; C5-C7-C8-O9 66°; C7-C8-O9-H21 -85°; hydrogen bond O9-H···O3 1.83 Å", "relative_energy_kcal_per_mol": 1.16}
{"conformer": "5", "shape": "C1-S2-C4-C5 -177°; S2-C4-C5-O6 147°; C4-C5-C7-C8 -79°; C5-C7-C8-O9 52°; C7-C8-O9-H21 49°; hydrogen bond O9-H···O3 1.84 Å", "relative_energy_kcal_per_mol": 1.27}

### C[S@](=O)CC(=O)C[C@@H](O)CC#N

{"conformer": "1", "shape": "C1-S2-C4-C5 62°; S2-C4-C5-O6 -70°; C4-C5-C7-C8 -75°; C5-C7-C8-O9 69°; C7-C8-O9-H21 -92°; hydrogen bond O9-H···O3 1.77 Å", "relative_energy_kcal_per_mol": 0.00}
{"conformer": "2", "shape": "C1-S2-C4-C5 63°; S2-C4-C5-O6 -71°; C4-C5-C7-C8 -74°; C5-C7-C8-O9 68°; C7-C8-O9-H21 -92°; hydrogen bond O9-H···O3 1.78 Å", "relative_energy_kcal_per_mol": 0.13}
{"conformer": "3", "shape": "C1-S2-C4-C5 52°; S2-C4-C5-O6 -108°; C4-C5-C7-C8 48°; C5-C7-C8-O9 -57°; C7-C8-O9-H21 -38°; hydrogen bond O9-H···O3 1.85 Å", "relative_energy_kcal_per_mol": 0.33}
{"conformer": "4", "shape": "C1-S2-C4-C5 59°; S2-C4-C5-O6 -96°; C4-C5-C7-C8 177°; C5-C7-C8-O9 60°; C7-C8-O9-H21 -63°; hydrogen bond O9-H···O6 2.08 Å", "relative_energy_kcal_per_mol": 0.78}
{"conformer": "5", "shape": "C1-S2-C4-C5 -178°; S2-C4-C5-O6 137°; C4-C5-C7-C8 -71°; C5-C7-C8-O9 54°; C7-C8-O9-H21 46°; hydrogen bond O9-H···O3 1.82 Å", "relative_energy_kcal_per_mol": 1.51}

### C[C@H](CN(c1cccnc1)c1cn[nH]n1)[C@H]1CC[C@H](NN)C1

{"conformer": "1", "shape": "C1-C2-C3-N4 62°; C2-C3-N4-C5 -130°; C3-N4-C5-C6 -129°; C3-N4-C11-C12 -168°; C1-C2-C16-C17 178°", "relative_energy_kcal_per_mol": 0.00}
{"conformer": "2", "shape": "C1-C2-C3-N4 71°; C2-C3-N4-C5 -127°; C3-N4-C5-C6 -133°; C3-N4-C11-C12 -164°; C1-C2-C16-C17 67°", "relative_energy_kcal_per_mol": 0.61}
{"conformer": "3", "shape": "C1-C2-C3-N4 173°; C2-C3-N4-C5 -95°; C3-N4-C5-C6 -152°; C3-N4-C11-C12 -153°; C1-C2-C16-C17 -68°", "relative_energy_kcal_per_mol": 0.71}
{"conformer": "4", "shape": "C1-C2-C3-N4 61°; C2-C3-N4-C5 -97°; C3-N4-C5-C6 -46°; C3-N4-C11-C12 169°; C1-C2-C16-C17 179°", "relative_energy_kcal_per_mol": 1.63}
{"conformer": "5", "shape": "C1-C2-C3-N4 52°; C2-C3-N4-C5 63°; C3-N4-C5-C6 29°; C3-N4-C11-C12 -155°; C1-C2-C16-C17 -70°", "relative_energy_kcal_per_mol": 1.73}

### C[C@H](CN(c1cccnc1)c1cn[nH]n1)[C@@H]1CC[C@H](NN)C1

{"conformer": "1", "shape": "C1-C2-C3-N4 61°; C2-C3-N4-C5 -127°; C3-N4-C5-C6 -133°; C3-N4-C11-C12 -166°; C1-C2-C16-C17 -61°", "relative_energy_kcal_per_mol": 0.00}
{"conformer": "2", "shape": "C1-C2-C3-N4 62°; C2-C3-N4-C5 -125°; C3-N4-C5-C6 46°; C3-N4-C11-C12 -166°; C1-C2-C16-C17 61°", "relative_energy_kcal_per_mol": 0.06}
{"conformer": "3", "shape": "C1-C2-C3-N4 57°; C2-C3-N4-C5 61°; C3-N4-C5-C6 -145°; C3-N4-C11-C12 -158°; C1-C2-C16-C17 -61°", "relative_energy_kcal_per_mol": 0.71}
{"conformer": "4", "shape": "C1-C2-C3-N4 176°; C2-C3-N4-C5 -91°; C3-N4-C5-C6 -159°; C3-N4-C11-C12 -146°; C1-C2-C16-C17 53°", "relative_energy_kcal_per_mol": 0.76}
{"conformer": "5", "shape": "C1-C2-C3-N4 60°; C2-C3-N4-C5 -101°; C3-N4-C5-C6 -45°; C3-N4-C11-C12 1°; C1-C2-C16-C17 -54°", "relative_energy_kcal_per_mol": 1.18}